Reaction energies, computed (gas phase, 298.15 K, machine-learned potential, ±3 kJ/mol):

reaction	reaction enthalpy (kJ/mol)
CN(C)c1cccc(Br)c1 + ClCl = CN(C)c1cc(Cl)cc(Br)c1 + Cl	-122.9
CN(C)c1cccc(Br)c1 + ClCl = CN(CCl)c1cccc(Br)c1 + Cl	-137.1
CN(C)c1cccc(Br)c1 + O[N+](=O)[O-] = CN(C)c1cccc(Br)c1[N+](=O)[O-] + O	-88.2
CN(C)c1cccc(Br)c1 + O[N+](=O)[O-] = CN(C)c1cc(Br)cc([N+](=O)[O-])c1 + O	-127.0
CN(C)c1cccc(Br)c1 + ClCl = CN(C)c1ccc(Cl)c(Br)c1 + Cl	-113.5
CN(C)c1cccc(Br)c1 + Cl = CN(C)c1cccc(Cl)c1 + Br	4.6